Bond lengths and angles (computed, gas phase, atoms numbered as in the SMILES, hydrogens last)

**CS(=O)(=O)c1ccc(/N=N/c2cccc3c2CCC3)c(/C=N\O)c1**

bond,length (Å)
C1-S2,1.767
S2=O3,1.432
S2=O4,1.433
S2-C5,1.767
C5:C6,1.393
C6:C7,1.383
C7:C8,1.396
C8-N9,1.422
N9=N10,1.253
N10-C11,1.417
C11:C12,1.401
C12:C13,1.385
C13:C14,1.399
C14:C15,1.386
C15:C16,1.396
C16-C17,1.505
C17-C18,1.539
C18-C19,1.539
C8:C20,1.407
C20-C21,1.472
C21=N22,1.281
N22-O23,1.398
C20:C24,1.399
C24:C5,1.387
C16:C11,1.391
C19-C15,1.507

angle,value (degrees)
C1-S2-O3,107.7
C1-S2-O4,107.8
C1-S2-C5,103.0
O3-S2-O4,120.8
O3-S2-C5,108.3
O4-S2-C5,107.8
S2-C5-C6,119.3
S2-C5-C24,118.8
C6-C5-C24,121.9
C5-C6-C7,118.8
C6-C7-C8,120.0
C7-C8-N9,121.8
C7-C8-C20,121.3
N9-C8-C20,116.8

**CS(=O)(=O)c1ccc(/N=N\c2cccc3c2CCC3)c(/C=N/O)c1**

bond,length (Å)
C1-S2,1.767
S2=O3,1.432
S2=O4,1.433
S2-C5,1.765
C5:C6,1.395
C6:C7,1.384
C7:C8,1.395
C8-N9,1.436
N9=N10,1.248
N10-C11,1.434
C11:C12,1.396
C12:C13,1.390
C13:C14,1.395
C14:C15,1.388
C15:C16,1.394
C16-C17,1.505
C17-C18,1.539
C18-C19,1.539
C8:C20,1.399
C20-C21,1.465
C21=N22,1.278
N22-O23,1.392
C20:C24,1.397
C24:C5,1.385
C16:C11,1.388
C19-C15,1.507

angle,value (degrees)
C1-S2-O3,107.7
C1-S2-O4,107.8
C1-S2-C5,103.2
O3-S2-O4,120.9
O3-S2-C5,108.2
O4-S2-C5,107.8
S2-C5-C6,119.2
S2-C5-C24,119.2
C6-C5-C24,121.6
C5-C6-C7,119.0
C6-C7-C8,119.8
C7-C8-N9,119.7
C7-C8-C20,121.3
N9-C8-C20,118.7